Conformers (computed, isolated molecules, atoms numbered as in the SMILES, hydrogens last, from a machine-learned potential, ±0.1 kcal/mol):

**CC/N=C/C=C\NC(C)=O**

conformer	shape	ΔE (kcal/mol)
1	C1-C2-N3-C4 -118°; N3-C4-C5-C6 0°; C5-C6-N7-C8 180°; C6-N7-C8-C9 180°; hydrogen bond N7-H···N3 1.95 Å	0.00
2	C1-C2-N3-C4 -180°; N3-C4-C5-C6 0°; C5-C6-N7-C8 -180°; C6-N7-C8-C9 179°; hydrogen bond N7-H···N3 1.93 Å	1.64
3	C1-C2-N3-C4 -120°; N3-C4-C5-C6 -1°; C5-C6-N7-C8 -179°; C6-N7-C8-C9 0°; hydrogen bond N7-H···N3 1.97 Å	2.62
4	C1-C2-N3-C4 -178°; N3-C4-C5-C6 -1°; C5-C6-N7-C8 -179°; C6-N7-C8-C9 0°; hydrogen bond N7-H···N3 1.96 Å	4.36

**CC/N=C\C=C/NC(C)=O**

conformer	shape	ΔE (kcal/mol)
1	C1-C2-N3-C4 -179°; N3-C4-C5-C6 -180°; C5-C6-N7-C8 -180°; C6-N7-C8-C9 178°	0.00
2	C1-C2-N3-C4 92°; N3-C4-C5-C6 177°; C5-C6-N7-C8 179°; C6-N7-C8-C9 177°	0.10
3	C1-C2-N3-C4 91°; N3-C4-C5-C6 176°; C5-C6-N7-C8 179°; C6-N7-C8-C9 0°	1.72

**CC/N=C\C=C\NC(C)=O**

conformer	shape	ΔE (kcal/mol)
1	C1-C2-N3-C4 -180°; N3-C4-C5-C6 -179°; C5-C6-N7-C8 180°; C6-N7-C8-C9 -179°	0.00
2	C1-C2-N3-C4 90°; N3-C4-C5-C6 179°; C5-C6-N7-C8 179°; C6-N7-C8-C9 179°	0.12
3	C1-C2-N3-C4 -180°; N3-C4-C5-C6 -180°; C5-C6-N7-C8 179°; C6-N7-C8-C9 0°	1.15
4	C1-C2-N3-C4 89°; N3-C4-C5-C6 179°; C5-C6-N7-C8 180°; C6-N7-C8-C9 -1°	1.27
5	C1-C2-N3-C4 90°; N3-C4-C5-C6 178°; C5-C6-N7-C8 -1°; C6-N7-C8-C9 -178°	1.51

**CC/N=C/C=C\c1cccs1**

conformer	shape	ΔE (kcal/mol)
1	C1-C2-N3-C4 120°; N3-C4-C5-C6 -173°; C5-C6-C7-C8 35°	0.00
2	C1-C2-N3-C4 -119°; N3-C4-C5-C6 -172°; C5-C6-C7-C8 35°	0.01